Calculated positions (Å) and forces (meV/Å, ±9), a distorted molecule. Atoms in the order of the SMILES, hydrogens last

**CP(C)C=C=CN**

Energy above the relaxed shape: 232 meV

atom x y z Fx Fy Fz
C1 -1.154 -1.133 0.643 411 -1856 -2149
P2 0.674 -1.336 0.767 -224 -1142 -233
C3 0.999 -2.490 -0.708 -1262 -191 1317
C4 1.227 0.200 0.047 899 815 -725
C5 0.465 1.250 -0.181 1084 -1305 12
C6 -0.355 2.232 -0.361 -1265 904 -1235
N7 -0.769 3.117 0.633 474 567 1499
H8 -1.621 -2.117 0.876 269 728 -62
H9 -1.490 -0.400 1.300 -615 1219 1163
H10 -1.428 -0.855 -0.410 140 -171 927
H11 2.054 -2.509 -0.884 576 -159 -183
H12 0.616 -3.506 -0.450 512 691 -75
H13 0.454 -2.165 -1.580 -27 274 -344
H14 2.316 0.247 -0.204 -878 21 298
H15 -0.880 2.379 -1.336 574 -243 865
H16 -0.875 4.071 0.329 -38 -8 -209
H17 -0.150 3.116 1.464 -628 -143 -866